Geometry, calculated (isolated molecules, Å, at the energy minimum)

27
C10H16O
H -0.35 -0.46 1.89
C -0.93 -2.65 0.46
H 1.15 1.20 -1.51
C 0.23 1.05 0.48
C -2.38 -0.65 0.13
H 2.90 1.09 1.02
H -1.21 -2.73 1.51
H -2.71 -0.72 1.17
H 1.83 3.31 0.64
H -0.64 -0.13 -1.88
H 0.49 -1.47 -1.62
H 2.38 3.30 -1.09
H 0.99 -0.88 0.84
H 0.07 -3.08 0.34
H 3.49 1.06 -0.71
H -3.07 -1.22 -0.49
H -2.43 0.39 -0.18
C 2.08 2.72 -0.23
C -0.50 2.00 1.02
C -0.55 -1.14 -1.49
H -1.18 -1.79 -2.09
C 2.74 1.39 -0.00
C -0.96 -1.20 -0.02
C 1.31 1.46 -0.47
O -1.14 2.84 1.52
C 0.01 -0.40 0.86
H -1.62 -3.27 -0.12

Structure: CC(C)(C)CC(=C=O)C1CC1

25
C9H10FNO3S
C -1.50 1.10 -0.14
N 3.52 -2.86 -0.54
H -1.92 0.49 -0.94
S -2.75 2.28 0.45
H -0.98 -2.39 0.27
C 2.35 -2.08 -0.13
O -2.04 3.11 1.46
C 1.42 -0.02 0.62
C -2.81 3.23 -1.07
C 0.00 -1.93 0.25
H -1.82 3.63 -1.27
C -1.04 0.23 1.01
C 2.53 -0.75 0.24
H 3.52 -0.33 0.24
H -3.52 4.04 -0.90
F -2.10 -0.59 1.37
C 0.15 -0.60 0.63
O 4.61 -2.31 -0.53
H 1.02 -3.72 -0.43
H -3.17 2.60 -1.88
O 3.34 -4.03 -0.86
C 1.11 -2.68 -0.13
H -0.81 0.86 1.87
H -0.66 1.70 -0.52
H 1.54 1.01 0.93

Structure: C[S@](=O)C[C@@H](F)c1ccc([N+](=O)[O-])cc1

27
C9H17Cl
H -0.06 1.05 -2.27
H -2.84 -1.87 0.23
H -2.81 0.65 0.33
C -0.78 0.01 0.12
C 0.24 -0.87 0.88
H 2.09 0.24 1.04
C -2.70 -1.32 1.17
H 0.12 -0.71 1.95
H -1.93 0.57 1.84
H -2.07 -1.93 1.82
H 2.35 1.00 -2.43
H 2.55 1.55 -0.78
H 0.29 1.82 0.67
H 3.03 -0.86 -1.13
C 2.01 -0.51 -0.96
H 0.01 -1.92 0.69
C 0.52 1.54 -1.47
C 1.70 -0.64 0.53
H -3.68 -1.23 1.64
H -0.98 -0.47 -0.84
C -0.29 1.43 -0.18
H -1.16 2.08 -0.27
Cl 2.64 -2.01 1.24
C 1.92 0.94 -1.43
H 1.35 -1.16 -1.54
C -2.10 0.05 0.90
H 0.61 2.59 -1.75

Structure: CC[C@H]1CCCC[C@H](Cl)C1

27
C9H17Cl
C 0.12 0.98 1.24
C 0.72 -0.08 0.30
H -1.95 -1.35 0.31
H 2.55 0.04 1.41
C 2.24 -0.01 0.36
C 2.94 -1.20 -0.29
H 2.63 -2.13 0.18
C -2.30 0.77 0.30
H -0.84 -1.65 -1.72
C -1.06 -0.61 -1.48
H -1.56 -0.01 2.15
H 0.42 -1.07 0.65
H 2.58 0.92 -0.11
C -2.16 -0.57 -0.43
H 0.33 1.96 0.81
H 0.98 -0.17 -1.86
H -1.67 1.74 2.12
H -3.09 -0.84 -0.91
C 0.22 0.13 -1.13
H -3.33 0.87 0.65
H -2.12 1.60 -0.39
H 4.02 -1.12 -0.21
Cl -1.69 0.07 -3.03
H 0.06 1.20 -1.29
C -1.38 0.87 1.52
H 2.70 -1.28 -1.35
H 0.64 0.94 2.20

Structure: CC[C@H]1CCCC[C@@H](Cl)C1

20
C7H9NO3
H 1.59 -0.19 -4.75
O -0.50 -0.51 1.75
H -0.27 0.22 4.27
H 1.70 -1.46 -3.61
N 1.25 -0.62 -3.91
O 0.54 1.41 -3.21
H -1.98 0.12 3.82
H 0.43 -2.59 -1.87
C -0.16 -0.54 0.47
C 0.74 0.24 -2.97
H -1.48 1.30 1.68
H -1.23 1.69 4.13
O -0.03 -1.80 -0.01
C -1.06 0.70 3.71
C -0.69 0.82 2.26
H 0.06 1.46 -0.40
C 0.42 -0.36 -1.66
C 0.09 0.39 -0.48
C 0.33 -1.67 -1.32
H 0.23 1.38 2.12

Structure: CCOc1cc(C(N)=O)co1

17
C6H9FO
H -2.28 0.23 0.67
H 0.71 -2.62 -1.20
H -1.66 1.44 -0.54
C -0.07 0.37 0.63
H 0.88 -2.37 0.55
H 2.04 0.99 0.51
C 0.82 2.60 0.07
C 1.02 1.34 0.41
H -0.05 -0.15 1.58
O -0.94 -1.80 -0.24
C 0.18 -2.65 -0.24
C -0.58 -0.49 -0.50
C -1.46 0.57 0.06
F 1.84 3.44 -0.15
H -0.18 -3.66 -0.06
H -0.14 3.08 -0.06
H -0.14 -0.32 -1.48

Structure: CO[C@H]1C[C@@H]1/C=C/F